**Reaction thermochemistry (computed, gas phase, 298.15 K, ±0.8 kcal/mol)**

| reaction | type | heat of reaction (kcal/mol) | ΔG (kcal/mol) | log10 K |
| --- | --- | --- | --- | --- |
| CSN1CC(Cc2ccccc2)CC1=O + methane (C) → CSN1CC(C)CC1=O + toluene (Cc1ccccc1) | exchange of groups with methane | 3.3 | -0.1 | 0.1 |
| Cc1nc(-c2ccccc2)c[nH]1 + chlorine (ClCl) → Cc1nc(-c2ccc(Cl)cc2)c[nH]1 + hydrogen chloride (Cl) | chlorination of the aromatic ring | -29.9 | -29.4 | 21.6 |
| COC(O)(Cc1ccc(N)cc1)C(C)=O + methylamine (CN) → CN=C(C)C(O)(Cc1ccc(N)cc1)OC + water (O) | imine formation with methylamine | -4.5 | -3.2 | 2.3 |
| CC(=O)Nc1cccc(S(=O)(=O)NCC(C)C)c1 + nitric acid (O[N+](=O)[O-]) → CC(=O)Nc1cccc(S(=O)(=O)NCC(C)C)c1[N+](=O)[O-] + water (O) | nitration of the aromatic ring with nitric acid | -24.7 | -22.4 | 16.4 |
| CC(C)(C)C1CN(O)CCO1 + methane (C) → isobutane (CC(C)C) + CC1CN(O)CCO1 | exchange of groups with methane | 1.9 | -0.3 | 0.2 |